Isomers of C12H18OSi, calculated (gas phase, 298.15 K, machine-learned potential, ±0.2 kcal/mol):

| isomer | ΔH relative to the lowest isomer listed (kcal/mol) |
| --- | --- |
| C[Si](C)(C)[C@@H](O)/C=C/c1ccccc1 | 0.0 |
| C[Si](C)(C)[C@@H](O)/C=C\c1ccccc1 | 3.0 |